# Conformers (calculated, isolated molecules, atoms numbered as in the SMILES, hydrogens last, machine-learned potential, ±0.4 kJ/mol)

## Cc1cc(C(F)(F)F)c2c([C@@H](C)CS(N)(=O)=O)nccc2c1

conformer: shape | energy above the lowest (kJ/mol)
1: C3-C4-C5-F6 16°; C9-C10-C11-C12 117°; C10-C11-C13-S14 75°; C11-C13-S14-N15 67°; C13-S14-N15-H33 -111° | 0.0
2: C3-C4-C5-F6 22°; C9-C10-C11-C12 126°; C10-C11-C13-S14 68°; C11-C13-S14-N15 -76°; C13-S14-N15-H33 119° | 4.1
3: C3-C4-C5-F6 19°; C9-C10-C11-C12 121°; C10-C11-C13-S14 71°; C11-C13-S14-N15 -178°; C13-S14-N15-H33 -119° | 4.1
4: C3-C4-C5-F6 125°; C9-C10-C11-C12 102°; C10-C11-C13-S14 155°; C11-C13-S14-N15 -66°; C13-S14-N15-H33 -116° | 8.8
5: C3-C4-C5-F6 -19°; C9-C10-C11-C12 113°; C10-C11-C13-S14 176°; C11-C13-S14-N15 -165°; C13-S14-N15-H33 112° | 9.3

## CP(C)ONc1ccnc(NCO)c1[N+](=O)[O-]

1: C1-P2-O4-N5 51°; P2-O4-N5-C6 123°; O4-N5-C6-C7 -17°; N9-C10-N11-C12 1°; C10-N11-C12-O13 -67°; hydrogen bond N5-H···O17 1.88 Å; hydrogen bond N11-H···O16 1.87 Å; hydrogen bond O13-H···N9 2.23 Å | 0.0
2: C1-P2-O4-N5 -177°; P2-O4-N5-C6 110°; O4-N5-C6-C7 -16°; N9-C10-N11-C12 0°; C10-N11-C12-O13 -67°; hydrogen bond N5-H···O16 1.88 Å; hydrogen bond N11-H···O17 1.87 Å; hydrogen bond O13-H···N9 2.23 Å | 5.8
3: C1-P2-O4-N5 -172°; P2-O4-N5-C6 -128°; O4-N5-C6-C7 17°; N9-C10-N11-C12 0°; C10-N11-C12-O13 67°; hydrogen bond N5-H···O16 1.87 Å; hydrogen bond N11-H···O17 1.86 Å; hydrogen bond O13-H···N9 2.23 Å | 6.0
4: C1-P2-O4-N5 -51°; P2-O4-N5-C6 -125°; O4-N5-C6-C7 19°; N9-C10-N11-C12 -5°; C10-N11-C12-O13 172°; hydrogen bond N5-H···O17 1.87 Å; hydrogen bond N11-H···O16 1.86 Å | 18.3
5: C1-P2-O4-N5 84°; P2-O4-N5-C6 -131°; O4-N5-C6-C7 19°; N9-C10-N11-C12 6°; C10-N11-C12-O13 80°; hydrogen bond N5-H···O16 1.87 Å; hydrogen bond N11-H···O17 1.82 Å | 22.5

## CCOC(=O)OCc1ccc(Cl)cc1

1: C1-C2-O3-C4 -81°; C2-O3-C4-O5 -2°; O3-C4-O6-C7 -177°; C4-O6-C7-C8 82°; O6-C7-C8-C9 80° | 0.0
2: C1-C2-O3-C4 -178°; C2-O3-C4-O5 0°; O3-C4-O6-C7 -176°; C4-O6-C7-C8 83°; O6-C7-C8-C9 80° | 0.1
3: C1-C2-O3-C4 81°; C2-O3-C4-O5 3°; O3-C4-O6-C7 176°; C4-O6-C7-C8 -79°; O6-C7-C8-C9 107° | 0.1
4: C1-C2-O3-C4 83°; C2-O3-C4-O5 2°; O3-C4-O6-C7 -176°; C4-O6-C7-C8 83°; O6-C7-C8-C9 81° | 0.4
5: C1-C2-O3-C4 179°; C2-O3-C4-O5 0°; O3-C4-O6-C7 180°; C4-O6-C7-C8 -180°; O6-C7-C8-C9 91° | 4.4

## CC(=O)N/C=C/C=C/C(F)(F)F

1: C1-C2-N4-C5 -178°; C2-N4-C5-C6 180°; C5-C6-C7-C8 -180°; C7-C8-C9-F10 -121° | 0.0
2: C1-C2-N4-C5 0°; C2-N4-C5-C6 -180°; C5-C6-C7-C8 -180°; C7-C8-C9-F10 121° | 5.8
3: C1-C2-N4-C5 -177°; C2-N4-C5-C6 -1°; C5-C6-C7-C8 179°; C7-C8-C9-F10 121° | 6.4
4: C1-C2-N4-C5 -178°; C2-N4-C5-C6 -177°; C5-C6-C7-C8 30°; C7-C8-C9-F10 -120° | 13.4
5: C1-C2-N4-C5 0°; C2-N4-C5-C6 0°; C5-C6-C7-C8 180°; C7-C8-C9-F10 1° | 19.5

## CC(=O)N/C=C/C=C\C(F)(F)F

1: C1-C2-N4-C5 -178°; C2-N4-C5-C6 -180°; C5-C6-C7-C8 -180°; C7-C8-C9-F10 -1° | 0.0
2: C1-C2-N4-C5 0°; C2-N4-C5-C6 -180°; C5-C6-C7-C8 180°; C7-C8-C9-F10 -1° | 7.0
3: C1-C2-N4-C5 -178°; C2-N4-C5-C6 -2°; C5-C6-C7-C8 179°; C7-C8-C9-F10 -137° | 11.2
4: C1-C2-N4-C5 0°; C2-N4-C5-C6 0°; C5-C6-C7-C8 180°; C7-C8-C9-F10 0° | 19.4
5: C1-C2-N4-C5 -1°; C2-N4-C5-C6 -178°; C5-C6-C7-C8 32°; C7-C8-C9-F10 161° | 20.0

## CC(=O)N/C=C\C=C/C(F)(F)F

1: C1-C2-N4-C5 -178°; C2-N4-C5-C6 180°; C5-C6-C7-C8 180°; C7-C8-C9-F10 121° | 0.0
2: C1-C2-N4-C5 0°; C2-N4-C5-C6 -180°; C5-C6-C7-C8 -180°; C7-C8-C9-F10 0° | 4.6
3: C1-C2-N4-C5 -179°; C2-N4-C5-C6 -180°; C5-C6-C7-C8 50°; C7-C8-C9-F10 142° | 5.6
4: C1-C2-N4-C5 3°; C2-N4-C5-C6 -180°; C5-C6-C7-C8 53°; C7-C8-C9-F10 20° | 16.6
5: C1-C2-N4-C5 -168°; C2-N4-C5-C6 -51°; C5-C6-C7-C8 179°; C7-C8-C9-F10 -9° | 17.4